# Proton affinities of OCC1CCNCC1, calculated (gas phase, 298.15 K, ±0.5 kcal/mol)

| ion formed | atom | proton affinity (kcal/mol) |
| --- | --- | --- |
| OCC1CC[NH2+]CC1 | N | 232.1 |